**Reaction enthalpies from bond strengths, computed (isolated molecules, 298.15 K, bond dissociation enthalpies in kcal/mol, ±0.4 kcal/mol)**

N#CCC(=O)Br + water, O → N#CC(O)C(=O)Br + hydrogen, [H][H]
Broken: C-H in N#CCC(=O)Br 90.7, O-H in water, O 118.6
Formed: C-O in N#CC(O)C(=O)Br 80.9, H-H in hydrogen, [H][H] 104.1
ΔH = 209.3 - 185.0 = 24.3 kcal/mol